# Vibrations (calculated, isolated molecules, harmonic)

## C[C@H]1CCC[C@@H]2CC[C@H](Cl)C[C@H]2C1, C12H21Cl

Vibrational wavenumbers, cm⁻¹: 64, 68, 112, 154, 198, 234, 245, 271, 307, 322, 338, 350, 370, 408, 448, 477, 496, 537, 540, 609, 728, 758, 796, 838, 848, 871, 893, 926, 943, 969, 973, 983, 989, 1031, 1066, 1068, 1081, 1087, 1111, 1119, 1137, 1155, 1174, 1187, 1205, 1236, 1243, 1254, 1275, 1286, 1300, 1311, 1320, 1342, 1354, 1362, 1370, 1376, 1385, 1388, 1397, 1398, 1401, 1409, 1410, 1416, 1472, 1483, 1486, 1489, 1495, 1500, 1503, 1506, 1512, 2970, 3003, 3003, 3005, 3012, 3021, 3023, 3024, 3025, 3028, 3033, 3048, 3051, 3066, 3070, 3078, 3081, 3093, 3096, 3102, 3108
Zero-point energy: 196.0 kcal/mol
Entropy at 298.15 K (vibrations below 60 cm^-1 counted as 60): 458.3 J/(mol K)
Rotational constants (GHz): 1.219, 0.422, 0.370

## C[C@H]1CCC[C@@H]2CC[C@H](Cl)C[C@@H]2C1, C12H21Cl

Vibrational wavenumbers, cm⁻¹: 58, 114, 139, 159, 176, 204, 216, 260, 270, 301, 337, 366, 385, 399, 432, 450, 479, 524, 619, 649, 725, 779, 793, 831, 852, 869, 888, 913, 943, 956, 973, 982, 1011, 1014, 1030, 1055, 1084, 1095, 1107, 1129, 1134, 1145, 1177, 1204, 1217, 1230, 1241, 1259, 1275, 1294, 1297, 1316, 1329, 1345, 1354, 1370, 1373, 1377, 1382, 1390, 1392, 1401, 1406, 1408, 1417, 1429, 1480, 1485, 1487, 1494, 1497, 1503, 1505, 1509, 1513, 2998, 3000, 3009, 3015, 3018, 3019, 3020, 3030, 3036, 3041, 3050, 3052, 3054, 3061, 3068, 3070, 3074, 3088, 3101, 3102, 3129
Zero-point energy: 196.2 kcal/mol
Entropy at 298.15 K (vibrations below 60 cm^-1 counted as 60): 457.0 J/(mol K)
Rotational constants (GHz): 1.391, 0.381, 0.349